# Bond strengths (calculated, isolated molecules, 298.15 K, ±0.018 eV)

## CCCN[N+](=O)[O-]

{"bond": "C-C", "radicals_formed": "methyl radical ([CH3]) + [CH2]CN[N+](=O)[O-]", "bond_dissociation_enthalpy_ev": 3.936}
{"bond": "C-C", "radicals_formed": "ethyl radical ([CH2]C) + [CH2]N[N+](=O)[O-]", "bond_dissociation_enthalpy_ev": 3.636}
{"bond": "C-N", "radicals_formed": "[CH2]CC + [NH][N+](=O)[O-]", "bond_dissociation_enthalpy_ev": 3.966}
{"bond": "C-H", "radicals_formed": "[CH2]CCN[N+](=O)[O-] + hydrogen atom ([H])", "bond_dissociation_enthalpy_ev": 4.392}
{"bond": "C-H", "radicals_formed": "C[CH]CN[N+](=O)[O-] + hydrogen atom ([H])", "bond_dissociation_enthalpy_ev": 4.318}
{"bond": "C-H", "radicals_formed": "CC[CH]N[N+](=O)[O-] + hydrogen atom ([H])", "bond_dissociation_enthalpy_ev": 4.086}
{"bond": "N-H", "radicals_formed": "CCC[N][N+](=O)[O-] + hydrogen atom ([H])", "bond_dissociation_enthalpy_ev": 4.356}
{"bond": "N-N", "radicals_formed": "CCC[NH] + O=[N+][O-]", "bond_dissociation_enthalpy_ev": 2.205}

## CCCOC

{"bond": "C-C", "radicals_formed": "methyl radical ([CH3]) + [CH2]COC", "bond_dissociation_enthalpy_ev": 3.918}
{"bond": "C-C", "radicals_formed": "ethyl radical ([CH2]C) + [CH2]OC", "bond_dissociation_enthalpy_ev": 3.734}
{"bond": "C-O", "radicals_formed": "[CH2]CC + methoxy radical (C[O])", "bond_dissociation_enthalpy_ev": 3.726}
{"bond": "C-O", "radicals_formed": "CCC[O] + methyl radical ([CH3])", "bond_dissociation_enthalpy_ev": 3.624}
{"bond": "C-H", "radicals_formed": "[CH2]CCOC + hydrogen atom ([H])", "bond_dissociation_enthalpy_ev": 4.406}
{"bond": "C-H", "radicals_formed": "C[CH]COC + hydrogen atom ([H])", "bond_dissociation_enthalpy_ev": 4.325}
{"bond": "C-H", "radicals_formed": "CC[CH]OC + hydrogen atom ([H])", "bond_dissociation_enthalpy_ev": 4.133}
{"bond": "C-H", "radicals_formed": "[CH2]OCCC + hydrogen atom ([H])", "bond_dissociation_enthalpy_ev": 4.165}